## Reaction thermochemistry (calculated, gas phase, 298.15 K, ±0.5 kcal/mol)

reaction                                                                       type                                           ΔH (kcal/mol)  ΔG (kcal/mol)  log10 K
CC(C)(Br)CBr + methane (C) -> CC(C)Br + bromoethane (CCBr)                     exchange of groups with methane                5.4            2.8            -2.1
CC(C)(Br)CBr + chlorine (ClCl) -> CC(Br)(CCl)CBr + hydrogen chloride (Cl)      chlorination of a saturated carbon             -26.4          -25.8          18.9
CC(C)(Br)CBr + chlorine (ClCl) -> CC(C)(Br)C(Cl)Br + hydrogen chloride (Cl)    chlorination of a saturated carbon             -23.7          -22.9          16.8
CC(C)(Br)CBr + ammonia (N) -> CC(C)(N)CBr + hydrogen bromide (Br)              exchange of bromine for amino                  4.0            4.6            -3.4
CC(C)(Br)CBr -> CC(C)=CBr + hydrogen bromide (Br)                              loss of hydrogen bromide                       18.7           7.1            -5.2
CC(C)(Br)CBr + hydrogen chloride (Cl) -> CC(C)(Br)CCl + hydrogen bromide (Br)  exchange of bromine for chlorine               2.2            2.2            -1.6
CC(C)(Br)CBr + hydrogen chloride (Cl) -> CC(C)(Cl)CBr + hydrogen bromide (Br)  exchange of bromine for chlorine               1.8            1.8            -1.3
CC(C)(Br)CBr + ammonia (N) -> CC(C)(Br)CN + hydrogen bromide (Br)              exchange of bromine for amino                  4.4            5.0            -3.7
COCCC=C[N+](=O)[O-] + methane (C) -> CC=C[N+](=O)[O-] + CCOC                   exchange of groups with methane                2.1            0.0            -0.0
COCCC=C[N+](=O)[O-] + hydrogen chloride (Cl) -> COCCC(Cl)C[N+](=O)[O-]         addition of hydrogen chloride to the C=C bond  -15.0          -3.6           2.7
COCCC=C[N+](=O)[O-] + bromine (BrBr) -> COCCC(Br)C(Br)[N+](=O)[O-]             addition of bromine to the C=C bond            -23.1          -11.0          8.1
COCCC=C[N+](=O)[O-] + hydrogen bromide (Br) -> COCCCC(Br)[N+](=O)[O-]          addition of hydrogen bromide to the C=C bond   -14.0          -1.8           1.3
COCCC=C[N+](=O)[O-] + water (O) -> COCCC(O)C[N+](=O)[O-]                       addition of water to the C=C bond              -13.2          -1.3           1.0
COCCC=C[N+](=O)[O-] + hydrogen bromide (Br) -> COCCC(Br)C[N+](=O)[O-]          addition of hydrogen bromide to the C=C bond   -17.0          -5.6           4.1
COCCC=C[N+](=O)[O-] + 3 hydrogen ([H][H]) -> COCCC=CN + 2 water (O)            reduction of the nitro group with hydrogen     -109.6         -105.8         77.5
COCCC=C[N+](=O)[O-] + 1,3-butadiene (C=CC=C) -> COCCC1CC=CCC1[N+](=O)[O-]      Diels-Alder reaction with 1,3-butadiene        -41.8          -26.3          19.3